Conformers (calculated, gas phase, atoms numbered as in the SMILES, hydrogens last, from a machine-learned potential, ±0.004 eV):

CP(C)C1=C[C@@H]2C=CC[C@H]1C2

conformer: shape | ΔE (eV)
1: C1-P2-C4-C5 138° | 0.000
2: C1-P2-C4-C5 118° | 0.003

C=C(C)c1ncccc1C(C)C

1: C1-C2-C4-N5 125°; C8-C9-C10-C11 56° | 0.000
2: C1-C2-C4-N5 -105°; C8-C9-C10-C11 -131° | 0.114
3: C1-C2-C4-N5 -90°; C8-C9-C10-C11 143° | 0.219

O=C(/C=C/Cl)CBr

1: O1-C2-C3-C4 -1°; O1-C2-C6-Br7 119° | 0.000
2: O1-C2-C3-C4 179°; O1-C2-C6-Br7 108° | 0.025
3: O1-C2-C3-C4 -180°; O1-C2-C6-Br7 -1° | 0.097

CC(=O)CCCCc1ccc(C(F)(F)F)cc1

1: C1-C2-C4-C5 167°; C2-C4-C5-C6 -62°; C4-C5-C6-C7 -58°; C5-C6-C7-C8 79°; C6-C7-C8-C9 52° | 0.000
2: C1-C2-C4-C5 -168°; C2-C4-C5-C6 71°; C4-C5-C6-C7 -176°; C5-C6-C7-C8 179°; C6-C7-C8-C9 101° | 0.010
3: C1-C2-C4-C5 172°; C2-C4-C5-C6 -71°; C4-C5-C6-C7 177°; C5-C6-C7-C8 62°; C6-C7-C8-C9 75° | 0.011
4: C1-C2-C4-C5 177°; C2-C4-C5-C6 177°; C4-C5-C6-C7 180°; C5-C6-C7-C8 -65°; C6-C7-C8-C9 101° | 0.029

N#CC/C=C/C=C/C=C\F

1: C2-C3-C4-C5 0°; C4-C5-C6-C7 180°; C6-C7-C8-C9 180° | 0.000
2: C2-C3-C4-C5 -123°; C4-C5-C6-C7 -180°; C6-C7-C8-C9 -180° | 0.028
3: C2-C3-C4-C5 0°; C4-C5-C6-C7 -180°; C6-C7-C8-C9 0° | 0.094
4: C2-C3-C4-C5 0°; C4-C5-C6-C7 30°; C6-C7-C8-C9 -180° | 0.127
5: C2-C3-C4-C5 123°; C4-C5-C6-C7 -30°; C6-C7-C8-C9 180° | 0.161

N#CC/C=C/C=C\C=C/F

1: C2-C3-C4-C5 122°; C4-C5-C6-C7 179°; C6-C7-C8-C9 180° | 0.000
2: C2-C3-C4-C5 2°; C4-C5-C6-C7 43°; C6-C7-C8-C9 -174° | 0.097
3: C2-C3-C4-C5 1°; C4-C5-C6-C7 -177°; C6-C7-C8-C9 48° | 0.099
4: C2-C3-C4-C5 122°; C4-C5-C6-C7 44°; C6-C7-C8-C9 -174° | 0.110
5: C2-C3-C4-C5 123°; C4-C5-C6-C7 -178°; C6-C7-C8-C9 47° | 0.123